Isomers (calculated, isolated molecules, 298.15 K)

C5H9ClO (±1.4 kJ/mol)

| isomer | enthalpy above the lowest of these (kJ/mol) |
| --- | --- |
| CC[C@@H](Cl)C(C)=O | 0.0 |
| CC(C)(Cl)CC=O | 6.4 |
| ClC1CCOCC1 | 22.6 |
| CC[C@@H](C=O)CCl | 27.1 |
| C=C(C)COCCl | 95.5 |

C14H13NO3 (±3 kJ/mol)

| isomer | enthalpy above the lowest of these (kJ/mol) |
| --- | --- |
| O=C(O)[C@@H](NOc1ccccc1)c1ccccc1 | 0.0 |
| O=[N+]([O-])c1cccc(OCCc2ccccc2)c1 | 160.9 |
| COc1ccc(Cc2cccc([N+](=O)[O-])c2)cc1 | 165.7 |

C7H9NO2 (±1.9 kJ/mol)

| isomer | enthalpy above the lowest of these (kJ/mol) |
| --- | --- |
| OCc1cccc(CO)n1 | 0.0 |
| COCn1ccc(=O)cc1 | 58.1 |
| C=C[C@@H](CC#N)O/C=C\O | 158.7 |

C14H15Cl3F4OSi (±1.4 kJ/mol)

| isomer | enthalpy above the lowest of these (kJ/mol) |
| --- | --- |
| C[C@@]1(Cl)Cc2cc([Si@](C)(CCl)CC(F)(F)F)ccc2O[C@@]1(F)Cl | 0.0 |
| C[C@@]1(Cl)Cc2cc([Si@@](C)(CCl)CC(F)(F)F)ccc2O[C@@]1(F)Cl | 0.3 |
| C[C@@]1(Cl)Cc2cc([Si@](C)(CCl)CC(F)(F)F)ccc2O[C@]1(F)Cl | 2.2 |
| C[C@@]1(Cl)Cc2cc([Si@@](C)(CCl)CC(F)(F)F)ccc2O[C@]1(F)Cl | 2.6 |

C9H12O (±0.8 kJ/mol)

| isomer | enthalpy above the lowest of these (kJ/mol) |
| --- | --- |
| C=C/C=C(\C(=C)C)C(C)=O | 0.0 |
| C=C/C=C(/C(=C)C)C(C)=O | 4.2 |

C6H7NO4S (±0.9 kJ/mol)

| isomer | enthalpy above the lowest of these (kJ/mol) |
| --- | --- |
| CS(=O)(=O)[C@@H]1C[C@@H](C#N)OC1=O | 0.0 |
| CS(=O)(=O)[C@@H]1C[C@H](C#N)OC1=O | 9.5 |

C6H5N3O2 (±2 kJ/mol)

| isomer | enthalpy above the lowest of these (kJ/mol) |
| --- | --- |
| N#CCc1cc(C(=O)O)[nH]n1 | 0.0 |
| CC(=O)Nc1coc(C#N)n1 | 33.1 |
| N#CNC(=O)Nc1ccco1 | 54.7 |
| C=Cc1ncc([N+](=O)[O-])cn1 | 327.4 |

C9H13NO (±2 kJ/mol)

| isomer | enthalpy above the lowest of these (kJ/mol) |
| --- | --- |
| CC[C@@H](O)c1cccnc1C | 0.0 |
| OCCc1ccc(C2CC2)[nH]1 | 104.2 |